# Bonds broken and formed (calculated, gas phase, 298.15 K, bond dissociation enthalpies in kcal/mol, machine-learned potential, ±0.5 kcal/mol)

CC(C)C=CCO + chlorine, ClCl → OCC=CCl + CC(C)Cl: ΔH -22.8 kcal/mol
  broken: C-C in CC(C)C=CCO 99.6, Cl-Cl in chlorine, ClCl 57.8
  formed: C-Cl in OCC=CCl 94.9, C-Cl in CC(C)Cl 85.3